## Computed bond lengths and angles (gas phase, atoms numbered as in the SMILES, hydrogens last)

### C[Si](C)(C)/C=C/[C@H]1C[C@@H]1F

bond: length (Å)
- C1-Si2: 1.869
- Si2-C3: 1.869
- Si2-C4: 1.867
- Si2-C5: 1.862
- C5=C6: 1.340
- C6-C7: 1.481
- C7-C8: 1.515
- C8-C9: 1.484
- C9-F10: 1.367
- C9-C7: 1.496

angle: value (degrees)
- C1-Si2-C3: 109.1
- C1-Si2-C4: 110.0
- C1-Si2-C5: 109.0
- C3-Si2-C4: 110.0
- C3-Si2-C5: 109.3
- C4-Si2-C5: 109.5
- Si2-C5-C6: 124.1
- C5-C6-C7: 126.3
- C6-C7-C8: 122.4
- C6-C7-C9: 119.5
- C8-C7-C9: 59.1
- C7-C8-C9: 59.8
- C8-C9-F10: 117.5
- C8-C9-C7: 61.1

### C=C(C)[C@H]1C[C@@H]1C(C)=O

bond: length (Å)
- C1=C2: 1.335
- C2-C3: 1.500
- C2-C4: 1.485
- C4-C5: 1.481
- C5-C6: 1.515
- C6-C7: 1.484
- C7-C8: 1.505
- C7=O9: 1.215
- C6-C4: 1.524

angle: value (degrees)
- C1-C2-C3: 122.4
- C1-C2-C4: 122.7
- C3-C2-C4: 114.9
- C2-C4-C5: 123.0
- C2-C4-C6: 118.2
- C5-C4-C6: 60.5
- C4-C5-C6: 61.1
- C5-C6-C7: 117.5
- C5-C6-C4: 58.3
- C7-C6-C4: 117.2
- C6-C7-C8: 116.4
- C6-C7-O9: 121.4
- C8-C7-O9: 122.1

### C=C[C@](Cl)(Nc1nn[nH]n1)OCOC

bond: length (Å)
- C1=C2: 1.329
- C2-C3: 1.500
- C3-Cl4: 1.844
- C3-N5: 1.457
- N5-C6: 1.380
- C6:N7: 1.355
- N7:N8: 1.310
- N8:N9: 1.311
- N9:N10: 1.331
- C3-O11: 1.356
- O11-C12: 1.437
- C12-O13: 1.373
- O13-C14: 1.420
- N10:C6: 1.326

angle: value (degrees)
- C1-C2-C3: 123.4
- C2-C3-Cl4: 106.5
- C2-C3-N5: 113.7
- C2-C3-O11: 110.0
- Cl4-C3-N5: 103.2
- Cl4-C3-O11: 111.1
- N5-C3-O11: 112.1
- C3-N5-C6: 118.5
- N5-C6-N7: 121.6
- N5-C6-N10: 125.2
- N7-C6-N10: 113.1
- C6-N7-N8: 105.8
- N7-N8-N9: 105.8
- N8-N9-N10: 115.3

### CC[C@H](Br)[C@@H]1CO1

bond: length (Å)
- C1-C2: 1.520
- C2-C3: 1.514
- C3-Br4: 1.961
- C3-C5: 1.504
- C5-C6: 1.458
- C6-O7: 1.434
- O7-C5: 1.428

angle: value (degrees)
- C1-C2-C3: 112.9
- C2-C3-Br4: 110.7
- C2-C3-C5: 115.9
- Br4-C3-C5: 106.2
- C3-C5-C6: 123.0
- C3-C5-O7: 115.8
- C6-C5-O7: 59.6
- C5-C6-O7: 59.1
- C6-O7-C5: 61.3

### C=C[C@H]1CCN[C@H](CC[C@@H]2CC[C@@H](OC(F)(F)F)N2)C1

bond: length (Å)
- C1=C2: 1.332
- C2-C3: 1.506
- C3-C4: 1.535
- C4-C5: 1.525
- C5-N6: 1.460
- N6-C7: 1.464
- C7-C8: 1.521
- C8-C9: 1.522
- C9-C10: 1.524
- C10-C11: 1.544
- C11-C12: 1.532
- C12-C13: 1.513
- C13-O14: 1.489
- O14-C15: 1.326
- C15-F16: 1.323
- C15-F17: 1.342
- C15-F18: 1.349
- C13-N19: 1.409
- C7-C20: 1.531
- C20-C3: 1.530
- N19-C10: 1.474

angle: value (degrees)
- C1-C2-C3: 127.4
- C2-C3-C4: 110.6
- C2-C3-C20: 114.5
- C4-C3-C20: 109.5
- C3-C4-C5: 111.2
- C4-C5-N6: 113.3
- C5-N6-C7: 111.6
- N6-C7-C8: 110.0
- N6-C7-C20: 112.4
- C8-C7-C20: 111.1
- C7-C8-C9: 113.2
- C8-C9-C10: 114.3
- C9-C10-C11: 114.7
- C9-C10-N19: 111.0